**Bond strengths, computed (gas phase, 298.15 K, machine-learned potential, ±2 kJ/mol)**

**NCOC(=O)CC(=O)O**

bond: radicals formed; bond dissociation enthalpy (kJ/mol)
C-C: NCO[C]=O + [CH2]C(=O)O; 361.7
C-C: [CH2]C(=O)OCN + O=[C]O; 364.9
C-O: [CH2]N + [O]C(=O)CC(=O)O; 375.8
C-N: amino radical, [NH2] + [CH2]OC(=O)CC(=O)O; 384.9
C-H: NCOC(=O)[CH]C(=O)O + hydrogen atom, [H]; 389.3
C-H: N[CH]OC(=O)CC(=O)O + hydrogen atom, [H]; 410.8
C-O: NC[O] + O=[C]CC(=O)O; 420.8
N-H: [NH]COC(=O)CC(=O)O + hydrogen atom, [H]; 438.2
C-O: NCOC(=O)C[C]=O + hydroxyl radical, [OH]; 459.6
O-H: NCOC(=O)CC([O])=O + hydrogen atom, [H]; 465.0

**C1CC2CSCCC2N1**

C-H: C1CC2CSCC[C]2N1 + hydrogen atom, [H]; 373.2
C-H: [CH]1CC2CSCCC2N1 + hydrogen atom, [H]; 382.7
N-H: C1CC2CSCCC2[N]1 + hydrogen atom, [H]; 383.9
C-H: [CH]1CC2NCCC2CS1 + hydrogen atom, [H]; 386.9
C-H: [CH]1SCCC2NCCC12 + hydrogen atom, [H]; 391.7
C-H: C1C[C]2CSCCC2N1 + hydrogen atom, [H]; 396.4
C-H: [CH]1CNC2CCSCC12 + hydrogen atom, [H]; 410.1
C-H: [CH]1CSCC2CCNC12 + hydrogen atom, [H]; 413.6

**C=CN1CCC(SC)C1**

C-S: C=CN1C[CH]CC1 + C[S]; 295.2
C-S: C=CN1CCC([S])C1 + methyl radical, [CH3]; 309.8
C-H: C=CN1[CH]C(SC)CC1 + hydrogen atom, [H]; 362.3
C-H: C=CN1[CH]CC(SC)C1 + hydrogen atom, [H]; 373.2
C-H: C=CN1CC[C](SC)C1 + hydrogen atom, [H]; 382.0
C-H: [CH2]SC1CCN(C=C)C1 + hydrogen atom, [H]; 393.1
C-N: vinyl radical, [CH]=C + CSC1CC[N]C1; 396.6
C-H: C=CN1C[CH]C(SC)C1 + hydrogen atom, [H]; 404.6
C-H: C=[C]N1CCC(SC)C1 + hydrogen atom, [H]; 447.0
C-H: [CH]=CN1CCC(SC)C1 + hydrogen atom, [H]; 473.8